## Computed heats of reaction (isolated molecules, 298.15 K, from a machine-learned potential, ±0.03 eV)

reaction: type; heat of reaction (eV); ΔG (eV)
- N#CCC(c1ccccc1)C(F)F + ClCl -> N#CCC(c1ccccc1Cl)C(F)F + Cl: chlorination of the aromatic ring; -1.251; -1.216
- N#CCC(c1ccccc1)C(F)F + ClCl -> N#CC(Cl)C(c1ccccc1)C(F)F + Cl: chlorination of a saturated carbon; -0.954; -0.923